Computed enthalpies of isomers (gas phase, 298.15 K):

C5H3N5 (±1.9 kJ/mol)

isomer,ΔH relative to the lowest isomer listed (kJ/mol)
c1ncc2nncnc2n1,0
c1ncc2nnncc2n1,68
c1cnc2nnncc2n1,81
c1nnc2cnncc2n1,99
c1cc2nncnc2nn1,104
c1cc2ncnnc2nn1,105
c1cc2nnncc2nn1,164
c1nncc2nnncc12,165
c1cc2cnnnc2nn1,173

C7H11NO2S (±0.9 kJ/mol)

isomer,ΔH relative to the lowest isomer listed (kJ/mol)
CS/C=N/OC(=O)CC1CC1,0
CS/C=N\OC(=O)CC1CC1,3